Effects of one substituent, calculated (isolated molecules, 298.15 K, from a machine-learned potential, ±2 kJ/mol)

Bond dissociation enthalpy:

substituent: molecule | product | bond dissociation enthalpy (kJ/mol)
carboxy: C=CCC(=O)CC(=O)O | C=C[CH]C(=O)CC(=O)O + [H] | 335
dimethylamino: C=CCC(=O)CN(C)C | C=C[CH]C(=O)CN(C)C + [H] | 335
nitro: C=CCC(=O)C[N+](=O)[O-] | C=C[CH]C(=O)C[N+](=O)[O-] + [H] | 335
fluoro: C=CCC(=O)CF | C=C[CH]C(=O)CF + [H] | 335
hydroxy: C=CCC(=O)CO | C=C[CH]C(=O)CO + [H] | 335
methoxy: C=CCC(=O)COC | C=C[CH]C(=O)COC + [H] | 335
ethynyl: C#CCC(=O)CC=C | C#CCC(=O)[CH]C=C + [H] | 336
cyano: C=CCC(=O)CC#N | C=C[CH]C(=O)CC#N + [H] | 336
amino: C=CCC(=O)CN | C=C[CH]C(=O)CN + [H] | 337
trifluoromethyl: C=CCC(=O)CC(F)(F)F | C=C[CH]C(=O)CC(F)(F)F + [H] | 337
phenyl: C=CCC(=O)Cc1ccccc1 | C=C[CH]C(=O)Cc1ccccc1 + [H] | 337
isopropyl: C=CCC(=O)CC(C)C | C=C[CH]C(=O)CC(C)C + [H] | 337

Deprotonation enthalpy:

substituent: molecule | product | deprotonation enthalpy (kJ/mol)
carboxy: COc1ccc(CC(=O)C(=O)O)cc1 | COc1ccc([CH-]C(=O)C(=O)O)cc1 | 1375
chloro: COc1ccc(CC(=O)Cl)cc1 | COc1ccc([CH-]C(=O)Cl)cc1 | 1414
hydroxymethyl: COc1ccc(CC(=O)CO)cc1 | COc1ccc([CH-]C(=O)CO)cc1 | 1438
fluoromethyl: COc1ccc(CC(=O)CF)cc1 | COc1ccc([CH-]C(=O)CF)cc1 | 1446
vinyl: C=CC(=O)Cc1ccc(OC)cc1 | C=CC(=O)[CH-]c1ccc(OC)cc1 | 1451
oxiranyl: COc1ccc(CC(=O)C2CO2)cc1 | COc1ccc([CH-]C(=O)C2CO2)cc1 | 1452
H: COc1ccc(CC=O)cc1 | COc1ccc([CH-]C=O)cc1 | 1460
cyclopropyl: COc1ccc(CC(=O)C2CC2)cc1 | COc1ccc([CH-]C(=O)C2CC2)cc1 | 1468
hydroxy: COc1ccc(CC(=O)O)cc1 | COc1ccc([CH-]C(=O)O)cc1 | 1474
methoxy: COC(=O)Cc1ccc(OC)cc1 | COC(=O)[CH-]c1ccc(OC)cc1 | 1485
amino: COc1ccc(CC(N)=O)cc1 | COc1ccc([CH-]C(N)=O)cc1 | 1506

Proton affinity:

substituent: molecule | product | proton affinity (kJ/mol)
trifluoromethyl: O=[N+]([O-])C1CCN(C(F)(F)F)CC1 | O=[N+]([O-])C1CC[NH+](C(F)(F)F)CC1 | 844
ethynyl: C#CN1CCC([N+](=O)[O-])CC1 | C#C[NH+]1CCC([N+](=O)[O-])CC1 | 857
chloro: O=[N+]([O-])C1CCN(Cl)CC1 | O=[N+]([O-])C1CC[NH+](Cl)CC1 | 866
bromo: O=[N+]([O-])C1CCN(Br)CC1 | O=[N+]([O-])C1CC[NH+](Br)CC1 | 878
methoxy: CON1CCC([N+](=O)[O-])CC1 | CO[NH+]1CCC([N+](=O)[O-])CC1 | 901
amino: NN1CCC([N+](=O)[O-])CC1 | N[NH+]1CCC([N+](=O)[O-])CC1 | 914
H: O=[N+]([O-])C1CCNCC1 | O=[N+]([O-])C1CC[NH2+]CC1 | 917
acetamido: CC(=O)NN1CCC([N+](=O)[O-])CC1 | CC(=O)N[NH+]1CCC([N+](=O)[O-])CC1 | 917
cyclopropyl: O=[N+]([O-])C1CCN(C2CC2)CC1 | O=[N+]([O-])C1CC[NH+](C2CC2)CC1 | 936
ethyl: CCN1CCC([N+](=O)[O-])CC1 | CC[NH+]1CCC([N+](=O)[O-])CC1 | 945
isopropyl: CC(C)N1CCC([N+](=O)[O-])CC1 | CC(C)[NH+]1CCC([N+](=O)[O-])CC1 | 956
tert-butyl: CC(C)(C)N1CCC([N+](=O)[O-])CC1 | CC(C)(C)[NH+]1CCC([N+](=O)[O-])CC1 | 966